Relaxed molecules: calculated positions (Å); atoms in no particular order

24
C10H8F3NO2
H 0.679 0.332 2.169
C 2.761 2.628 -1.266
C -1.069 -1.986 1.676
O -3.188 -3.310 -0.877
C -1.390 -0.787 0.843
H 0.697 1.488 -2.636
F 3.970 2.073 -1.108
C 0.691 1.236 -1.587
C -0.310 0.075 0.283
C 0.685 0.586 1.118
C -0.298 0.406 -1.070
N -2.955 -2.633 0.112
C 1.674 1.415 0.609
H -1.758 -2.237 2.468
O -3.775 -2.313 0.960
H 2.442 1.810 1.258
C -1.578 -2.165 0.276
F 2.790 3.800 -0.617
H -2.318 -0.293 1.099
C 1.674 1.737 -0.745
H -0.943 -2.533 -0.511
H -0.031 -2.241 1.831
H -1.064 0.013 -1.724
F 2.617 2.898 -2.566

SMILES: O=[N+]([O-])[C@@H]1C[C@H]1c1ccc(C(F)(F)F)cc1

16
C6H6O4
H -1.980 0.822 2.544
H 0.411 1.701 -2.359
C 0.926 0.262 -0.940
C 0.328 0.675 -2.029
C 0.896 -0.117 1.484
O -0.344 0.383 1.457
H -0.439 1.075 3.411
H -1.134 -1.947 -3.035
C 1.527 -0.150 0.144
O -0.573 -1.467 -2.414
O 1.451 -0.503 2.481
C -0.502 -0.206 -2.876
C -0.989 0.427 2.735
H -1.046 -0.570 3.162
H 2.529 -0.552 0.108
O -1.058 0.166 -3.876

SMILES: COC(=O)C=C=CC(=O)O